Distorted molecules, computed positions (Å) and forces (eV/Å, ±0.009). Atoms in the order of the SMILES, hydrogens last

CC(=N)OCCN

Energy above the relaxed shape: 9.787 eV

Positions:
C1 2.615 0.086 0.173
C2 1.035 0.596 -0.553
N3 0.561 1.636 -0.322
O4 0.407 -0.709 -0.540
C5 -0.927 -0.118 -1.016
C6 -1.828 -0.131 0.308
N7 -1.772 -1.428 0.860
H8 2.649 -0.354 0.834
H9 3.255 1.156 0.012
H10 2.818 -0.487 -0.647
H11 1.164 2.413 -0.246
H12 -1.165 -1.219 -1.616
H13 -1.144 0.730 -1.512
H14 -1.548 0.952 0.995
H15 -2.839 0.174 -0.074
H16 -2.338 -1.563 2.020
H17 -1.025 -1.797 1.172

Forces:
C1 -1.545 18.734 -23.286
C2 7.690 -10.296 5.105
N3 -4.308 6.346 -0.555
O4 -0.937 6.404 -2.485
C5 -2.715 -10.372 3.039
C6 0.757 4.014 -0.846
N7 -9.719 1.304 2.961
H8 0.227 -12.687 21.214
H9 -1.375 -3.262 1.130
H10 1.489 -1.604 -1.941
H11 0.799 0.648 0.354
H12 -0.464 3.562 1.125
H13 0.800 2.710 -1.988
H14 -0.298 -3.327 -1.564
H15 0.562 -0.844 0.571
H16 1.472 1.043 -4.580
H17 7.566 -2.372 1.746

Bond to hydrogen, length, relaxed length, force on H away from its neighbour:
C1–H8 0.795 1.088 24.677
C1–H9 1.257 1.086 -3.621
C1–H10 1.021 1.088 2.756
N3–H11 0.986 1.014 1.026
C5–H12 1.276 1.085 -3.515
C5–H13 1.006 1.087 3.092
C6–H14 1.313 1.093 -3.627
C6–H15 1.123 1.091 -0.929
N7–H16 1.298 1.010 -4.844
N7–H17 0.890 1.012 7.949

O=C(/C=C(/O)CF)COC(F)(F)F

Energy above the relaxed shape: 0.713 eV

Positions:
O1 -0.200 0.637 1.700
C2 -0.227 0.445 0.577
C3 0.712 -0.528 -0.043
C4 1.623 -1.171 0.676
O5 2.502 -1.933 0.071
C6 1.813 -1.003 2.155
F7 2.770 -1.918 2.522
C8 -1.303 1.108 -0.264
O9 -1.209 0.688 -1.595
C10 -2.148 1.185 -2.408
F11 -2.192 2.546 -2.372
F12 -1.837 0.775 -3.637
F13 -3.372 0.757 -2.046
H14 0.703 -0.644 -1.096
H15 3.034 -2.378 0.757
H16 0.851 -1.303 2.684
H17 2.034 -0.033 2.456
H18 -1.169 2.165 -0.071
H19 -2.219 0.790 0.100

Forces:
O1 -0.179 1.991 7.686
C2 0.667 -2.929 -6.895
C3 -1.329 1.375 -0.512
C4 0.008 1.024 0.665
O5 1.115 -1.291 -0.121
C6 -2.775 -2.472 0.194
F7 0.781 -0.080 0.565
C8 1.633 0.110 0.337
O9 0.419 0.443 -0.834
C10 0.212 0.312 0.038
F11 -0.010 -1.073 -0.298
F12 -0.719 0.434 0.606
F13 0.377 0.204 -0.612
H14 0.008 -0.258 -0.696
H15 -0.210 0.239 -0.455
H16 1.193 0.451 -0.596
H17 0.793 1.587 0.442
H18 -0.154 0.381 -0.565
H19 -1.830 -0.446 1.054

Bond to hydrogen, length, relaxed length, force on H away from its neighbour:
C3–H14 1.059 1.078 0.720
O5–H15 0.976 0.966 -0.544
C6–H16 1.138 1.086 -1.404
C6–H17 1.039 1.086 1.778
C8–H18 1.083 1.089 0.252
C8–H19 1.036 1.089 2.126

c1coc([C@@H]2O[C@H]2c2ccco2)c1

Energy above the relaxed shape: 1.515 eV

Positions:
C1 1.614 0.425 3.687
C2 0.300 0.051 3.753
O3 -0.287 0.258 2.605
C4 0.719 0.635 1.657
C5 0.390 0.763 0.251
O6 -0.752 1.591 -0.049
C7 -0.867 0.137 -0.320
C8 -0.902 -0.291 -1.660
C9 -1.681 -1.227 -2.291
C10 -1.274 -1.274 -3.688
C11 -0.251 -0.330 -3.814
O12 0.085 0.158 -2.580
C13 1.851 0.715 2.428
H14 2.247 0.523 4.682
H15 -0.478 -0.147 4.561
H16 1.211 0.886 -0.423
H17 -1.427 -0.387 0.344
H18 -2.536 -1.729 -1.911
H19 -1.723 -1.754 -4.562
H20 0.515 -0.024 -4.593
H21 2.834 1.019 1.934

Forces:
C1 0.129 -1.356 7.800
C2 -1.471 0.621 2.457
O3 -0.229 -0.167 -3.602
C4 -0.701 -0.754 2.731
C5 -1.764 -0.138 -0.143
O6 -0.086 -1.024 -0.283
C7 3.303 3.104 0.434
C8 0.825 -1.278 -3.334
C9 0.497 0.855 -1.301
C10 0.949 1.658 -0.392
C11 0.744 -1.123 0.377
O12 -1.622 0.216 0.871
C13 3.379 2.168 -6.760
H14 -1.096 -0.377 -2.703
H15 1.758 0.159 -0.947
H16 0.452 0.083 -0.192
H17 -1.827 -1.261 1.824
H18 -0.324 -0.255 0.453
H19 0.098 -0.053 0.745
H20 -1.552 -0.602 0.938
H21 -1.463 -0.472 1.029

Bond to hydrogen, length, relaxed length, force on H away from its neighbour:
C1–H14 1.183 1.074 -2.890
C2–H15 1.139 1.075 -1.900
C5–H16 1.069 1.084 0.478
C7–H17 1.014 1.083 2.854
C9–H18 1.062 1.075 0.544
C10–H19 1.094 1.073 -0.612
C11–H20 1.135 1.074 -1.854
C13–H21 1.141 1.077 -1.831

CC#C[C@@H](Cl)C[C@H]1CO1

Energy above the relaxed shape: 0.160 eV

Positions:
C1 -2.012 3.018 1.666
C2 -1.028 2.028 1.241
C3 -0.202 1.219 0.898
C4 0.765 0.228 0.457
Cl5 1.694 -0.389 1.878
C6 0.105 -0.936 -0.272
C7 1.114 -1.878 -0.858
C8 0.924 -2.455 -2.185
O9 1.830 -1.365 -1.987
H10 -2.010 3.114 2.750
H11 -3.112 2.698 1.320
H12 -1.787 3.992 1.237
H13 1.512 0.687 -0.188
H14 -0.500 -0.517 -1.077
H15 -0.556 -1.461 0.418
H16 1.739 -2.413 -0.152
H17 1.394 -3.397 -2.432
H18 0.030 -2.205 -2.744

Forces:
C1 -2.158 -0.699 -0.710
C2 -0.098 0.009 -0.009
C3 -0.003 0.006 0.001
C4 0.008 0.038 -0.007
Cl5 0.000 -0.004 0.002
C6 0.025 -0.031 -0.001
C7 -0.020 0.008 0.009
C8 0.010 0.014 -0.006
O9 -0.006 -0.003 0.003
H10 -0.086 -0.032 -0.016
H11 2.435 0.717 0.772
H12 -0.085 -0.007 -0.041
H13 -0.010 -0.011 0.010
H14 -0.009 0.000 -0.002
H15 -0.004 0.005 -0.004
H16 0.002 0.001 0.003
H17 -0.001 -0.010 -0.003
H18 0.000 -0.001 0.002

Bond to hydrogen, length, relaxed length, force on H away from its neighbour:
C1–H10 1.088 1.088 -0.019
C1–H11 1.197 1.088 -2.653
C1–H12 1.088 1.088 -0.008
C4–H13 1.088 1.088 -0.017
C6–H14 1.091 1.091 0.006
C6–H15 1.090 1.090 -0.003
C7–H16 1.084 1.084 0.003
C8–H17 1.081 1.081 0.009
C8–H18 1.084 1.084 -0.001